**Geometry of C=CO[C@H](/C=C/C(F)(F)F)P(C)C, C8H12F3OP, computed (gas phase, Å, at the energy minimum)**

Rotational constants (GHz): 0.992, 0.400, 0.326

25
C=CO[C@H](/C=C/C(F)(F)F)P(C)C
C 1.3703 1.0748 2.3552
C 1.5642 1.2959 1.0564
O 0.7528 0.9551 0.0162
C -0.5216 0.4202 0.3381
C -0.4805 -1.0378 0.6592
C 0.5812 -1.8122 0.4644
C 0.5703 -3.2717 0.7551
F 1.5211 -3.5977 1.6424
F -0.5953 -3.6977 1.2494
F 0.8174 -3.9895 -0.3515
P -1.7223 0.6962 -1.0668
C -1.4942 2.5045 -1.2647
C -0.6974 0.0931 -2.4611
H 0.5185 0.5442 2.7501
H 2.1156 1.4289 3.0485
H 2.4447 1.8006 0.6849
H -0.9423 0.9679 1.1894
H -1.4024 -1.4649 1.0346
H 1.5175 -1.4229 0.0903
H -1.9429 3.0261 -0.4201
H -0.4415 2.7722 -1.3409
H -2.0139 2.8219 -2.1682
H -1.2278 0.3075 -3.3884
H 0.2806 0.5714 -2.4847
H -0.5720 -0.9861 -2.3877